Calculated geometry (isolated molecules, Å, at the energy minimum)

28
C13H11FN2O
C -0.33 0.86 1.08
H -0.44 0.52 -1.88
C -1.06 -0.27 0.66
C 0.07 -2.72 -2.62
H -0.28 2.48 2.48
H 2.70 2.84 -1.18
C -0.36 -0.55 -1.74
N -2.18 -0.67 1.28
H -3.54 -0.30 2.78
H 1.21 0.44 -0.20
C -2.00 1.20 2.76
O 1.43 3.18 1.33
H 0.20 -0.94 -3.79
C -0.22 -3.31 -1.40
C -0.82 1.61 2.15
F 0.41 -3.51 -3.65
N 0.89 1.14 0.45
H -0.82 -2.92 0.62
C 2.91 2.24 -0.29
H 3.73 2.71 0.24
C -0.64 -1.11 -0.49
H -0.16 -4.38 -1.30
C 1.69 2.25 0.59
H 3.20 1.24 -0.61
C -0.00 -1.36 -2.82
C -0.58 -2.49 -0.34
C -2.63 0.06 2.31
H -2.41 1.76 3.58
SMILES: CC(=O)Nc1cccnc1-c1ccc(F)cc1

26
C12H12ClN
C 0.08 -1.40 0.04
H -1.25 1.90 1.85
C 0.68 -0.14 0.17
H -2.76 2.10 -1.79
N 3.64 -4.65 0.14
H 3.91 -1.19 0.39
H -1.42 0.17 1.69
C 2.22 -2.48 0.15
H -3.01 0.38 -0.09
H -1.00 -1.47 -0.06
H -3.40 1.86 0.78
C 0.83 -2.56 0.03
C -2.08 2.08 -0.95
H 2.55 0.87 0.41
H -0.99 0.44 -1.73
C 2.07 -0.09 0.30
C -0.76 1.39 -1.24
C 2.84 -1.24 0.29
C -0.15 1.11 0.16
C 3.00 -3.68 0.14
H 0.35 -3.52 -0.08
H 0.50 1.95 0.42
Cl -1.78 3.81 -0.52
C -1.36 1.10 1.13
H -0.10 1.96 -1.89
C -2.60 1.33 0.26
SMILES: N#Cc1ccc([C@@H]2CC[C@@H](Cl)C2)cc1

27
C13H13N
H 0.19 3.46 -0.00
C 2.65 -0.60 1.33
H -3.50 2.88 0.13
C -0.91 -0.16 0.71
H -1.23 -1.17 0.90
H -0.93 -4.89 -0.03
H 2.64 -2.23 -0.73
H -2.52 3.84 1.23
C -1.48 2.17 0.36
C -1.86 0.86 0.61
C -0.13 2.45 0.19
C 0.44 0.13 0.54
H 1.07 -2.25 -2.65
C 0.82 1.44 0.28
H -2.91 0.62 0.75
N 3.61 -0.28 1.89
C 1.46 -0.99 0.58
H 1.01 -1.85 1.10
H -0.02 -1.17 -1.80
C 0.71 -1.96 -1.66
C -2.50 3.28 0.30
C 0.05 -3.11 -1.04
H 2.34 -0.60 -1.35
H -2.27 3.97 -0.51
C -0.47 -4.05 -0.49
C 1.88 -1.45 -0.83
H 1.87 1.68 0.17
SMILES: C#CCC[C@@H](C#N)c1ccc(C)cc1